# Conformers (computed, isolated molecules, atoms numbered as in the SMILES, hydrogens last, machine-learned potential, ±0.4 kJ/mol)

## CC(C)(C)[C@H]1[C@H](OC(=O)c2ccc[nH]2)[C@H]1S(C)(=O)=O

conformer	shape	energy above the lowest (kJ/mol)
1	C1-C2-C5-C6 90°; C5-C6-O7-C8 -149°; C6-O7-C8-O9 1°; O7-C8-C10-C11 0°; C6-C15-S16-C17 -101°	0.00
2	C1-C2-C5-C6 -150°; C5-C6-O7-C8 -147°; C6-O7-C8-O9 2°; O7-C8-C10-C11 -179°; C6-C15-S16-C17 -100°	4.55
3	C1-C2-C5-C6 95°; C5-C6-O7-C8 91°; C6-O7-C8-O9 1°; O7-C8-C10-C11 0°; C6-C15-S16-C17 -102°	5.73

## CC(C)(C)[C@H]1[C@@H](OC(=O)c2ccc[nH]2)[C@@H]1S(C)(=O)=O

conformer	shape	energy above the lowest (kJ/mol)
1	C1-C2-C5-C6 69°; C5-C6-O7-C8 152°; C6-O7-C8-O9 -1°; O7-C8-C10-C11 0°; C6-C15-S16-C17 82°	0.00
2	C1-C2-C5-C6 -172°; C5-C6-O7-C8 150°; C6-O7-C8-O9 -1°; O7-C8-C10-C11 178°; C6-C15-S16-C17 83°	5.65
3	C1-C2-C5-C6 -167°; C5-C6-O7-C8 -102°; C6-O7-C8-O9 -3°; O7-C8-C10-C11 -1°; C6-C15-S16-C17 79°	9.35
4	C1-C2-C5-C6 -44°; C5-C6-O7-C8 -100°; C6-O7-C8-O9 -1°; O7-C8-C10-C11 0°; C6-C15-S16-C17 -148°	11.43

## CC(C)(C)[C@H]1[C@H]2[C@@H]1N(C(F)(F)F)C[C@H]2C(N)=O

conformer	shape	energy above the lowest (kJ/mol)
1	C1-C2-C5-C6 -162°; C7-N8-C9-F10 -175°; C13-C14-C15-N16 -150°; C14-C15-N16-H33 -174°	0.00
2	C1-C2-C5-C6 -38°; C7-N8-C9-F10 -176°; C13-C14-C15-N16 114°; C14-C15-N16-H33 -175°	0.56
3	C1-C2-C5-C6 82°; C7-N8-C9-F10 -62°; C13-C14-C15-N16 -148°; C14-C15-N16-H33 7°	4.05
4	C1-C2-C5-C6 86°; C7-N8-C9-F10 -55°; C13-C14-C15-N16 -69°; C14-C15-N16-H33 -13°	6.63